Bonds broken and formed, computed (gas phase, 298.15 K, bond dissociation enthalpies in kcal/mol, machine-learned potential, ±0.5 kcal/mol):

COC=CC(=O)OC + CCl → CCOC=CC(=O)OC + Cl
Broken: C-H in COC=CC(=O)OC 99.4, C-Cl in CCl 83.6
Formed: C-C in CCOC=CC(=O)OC 90.6, H-Cl in Cl 103.0
ΔH = 183.0 - 193.6 = -10.6 kcal/mol

C=CC=C(C)NC(C)=O + C → CNC(C)=O + C=CC=CC
Broken: N-C in C=CC=C(C)NC(C)=O 105.7, C-H in C 104.7
Formed: N-C in CNC(C)=O 94.3, C-H in C=CC=CC 108.8
ΔH = 210.4 - 203.1 = 7.3 kcal/mol